**Electron affinities of radicals, computed (gas phase, 298.15 K, machine-learned potential, ±0.5 kcal/mol)**

radical: anion; electron affinity (kcal/mol)
C#CCCOCO[CH]S(C)(=O)=O: C#CCCOCO[CH-]S(C)(=O)=O; 46.2
C#CCCOCOCC([CH2])=O: C#CCCOCOCC([CH2-])=O; 49.5
C#CCCOCOCS([CH2])(=O)=O: C#CCCOCOCS([CH2-])(=O)=O; 57.2
[C]#CCCOCOCCC#C: [C-]#CCCOCOCCC#C; 70.1
[C]#CCCOCOCN: [C-]#CCCOCOCN; 73.1
[C]#CCCOCOCC(C)=O: [C-]#CCCOCOCC(C)=O; 75.1
[C]#CCCOCOCS(C)(=O)=O: [C-]#CCCOCOCS(C)(=O)=O; 83.2